Computed bond strengths (isolated molecules, 298.15 K, some bonds left out, ±0.5 kcal/mol)

O=C(NCF)NCS:

bond: radicals formed | bond dissociation enthalpy (kcal/mol)
C-F: [CH2]NC(=O)NCS + [F] (fluorine atom) | 110.3
N-H: O=C([N]CF)NCS + [H] (hydrogen atom) | 105.3
N-H: O=C([N]CS)NCF + [H] (hydrogen atom) | 103.1
C-H: O=C(N[CH]F)NCS + [H] (hydrogen atom) | 99.1
C-N: [NH]C(=O)NCS + [CH2]F | 97.4
C-N: O=[C]NCF + [NH]CS | 96.1
C-N: O=[C]NCS + [NH]CF | 95.6
C-H: O=C(N[CH]S)NCF + [H] (hydrogen atom) | 94.3
S-H: O=C(NCF)NC[S] + [H] (hydrogen atom) | 88.6
C-N: [NH]C(=O)NCF + [CH2]S | 87.3
C-S: [CH2]NC(=O)NCF + [SH] (sulfanyl radical) | 70.3

O=C(NCS)NCBr:

N-H: O=C([N]CBr)NCS + [H] (hydrogen atom) | 104.5
N-H: O=C([N]CS)NCBr + [H] (hydrogen atom) | 102.6
C-H: O=C(N[CH]Br)NCS + [H] (hydrogen atom) | 96.8
C-N: O=[C]NCBr + [NH]CS | 96.8
C-N: O=[C]NCS + [NH]CBr | 96.3
C-H: O=C(N[CH]S)NCBr + [H] (hydrogen atom) | 93.5
C-N: [NH]C(=O)NCS + [CH2]Br | 92.2
S-H: O=C(NC[S])NCBr + [H] (hydrogen atom) | 88.6
C-N: [NH]C(=O)NCBr + [CH2]S | 87.2
C-S: [CH2]NC(=O)NCBr + [SH] (sulfanyl radical) | 70.2
C-Br: [CH2]NC(=O)NCS + [Br] (bromine atom) | 65.4

O=C(NCS)NCCl:

N-H: O=C([N]CCl)NCS + [H] (hydrogen atom) | 105.6
N-H: O=C([N]CS)NCCl + [H] (hydrogen atom) | 102.6
C-H: O=C(N[CH]Cl)NCS + [H] (hydrogen atom) | 96.5
C-N: O=[C]NCCl + [NH]CS | 96.4
C-N: O=[C]NCS + [NH]CCl | 95.8
C-H: O=C(N[CH]S)NCCl + [H] (hydrogen atom) | 93.5
C-N: [NH]C(=O)NCS + [CH2]Cl | 90.9
S-H: O=C(NC[S])NCCl + [H] (hydrogen atom) | 88.6
C-N: [NH]C(=O)NCCl + [CH2]S | 87.1
C-Cl: [CH2]NC(=O)NCS + [Cl] (chlorine atom) | 79.0
C-S: [CH2]NC(=O)NCCl + [SH] (sulfanyl radical) | 70.1

O=C(NCS)NCS:

N-H: O=C([N]CS)NCS + [H] (hydrogen atom) | 102.6
C-N: O=[C]NCS + [NH]CS | 96.4
C-H: O=C(N[CH]S)NCS + [H] (hydrogen atom) | 92.9
S-H: O=C(NC[S])NCS + [H] (hydrogen atom) | 88.6
C-N: [NH]C(=O)NCS + [CH2]S | 86.7
C-S: [CH2]NC(=O)NCS + [SH] (sulfanyl radical) | 70.0

C#CCNCBr:

C-H: [C]#CCNCBr + [H] (hydrogen atom) | 133.6
C-C: [C]#C + [CH2]NCBr | 117.0
N-H: C#CC[N]CBr + [H] (hydrogen atom) | 100.2
C-H: C#CCN[CH]Br + [H] (hydrogen atom) | 97.6
C-N: C#CC[NH] + [CH2]Br | 88.2
C-H: C#C[CH]NCBr + [H] (hydrogen atom) | 82.7
C-N: C#C[CH2] + [NH]CBr | 74.7
C-Br: C#CCN[CH2] + [Br] (bromine atom) | 68.6

C#CCNCC#N:

C-H: [C]#CCNCC#N + [H] (hydrogen atom) | 133.2
C-C: [C]#C + [CH2]NCC#N | 117.4
C-C: C#CCN[CH2] + [C]#N | 112.2
N-H: C#CC[N]CC#N + [H] (hydrogen atom) | 98.3
C-H: C#CCN[CH]C#N + [H] (hydrogen atom) | 83.7
C-H: C#C[CH]NCC#N + [H] (hydrogen atom) | 82.5
C-N: C#CC[NH] + [CH2]C#N | 75.3
C-N: C#C[CH2] + N#CC[NH] | 72.6

C#CCNCC(=O)OC:

C-H: [C]#CCNCC(=O)OC + [H] (hydrogen atom) | 132.8
C-C: [C]#C + [CH2]NCC(=O)OC | 116.2
C-O: C#CCNC[C]=O + C[O] (methoxy radical) | 99.9
C-H: C#CCNCC(=O)O[CH2] + [H] (hydrogen atom) | 99.4
N-H: C#CC[N]CC(=O)OC + [H] (hydrogen atom) | 97.7
C-C: C#CCN[CH2] + CO[C]=O | 86.6
C-H: C#C[CH]NCC(=O)OC + [H] (hydrogen atom) | 81.4
C-H: C#CCN[CH]C(=O)OC + [H] (hydrogen atom) | 81.1
C-N: C#CC[NH] + [CH2]C(=O)OC | 79.8
C-N: C#C[CH2] + COC(=O)C[NH] | 70.4

C#CCNCC(F)(F)F:

C-H: [C]#CCNCC(F)(F)F + [H] (hydrogen atom) | 133.0
C-F: C#CCNC[C](F)F + [F] (fluorine atom) | 127.8
C-C: [C]#C + [CH2]NCC(F)(F)F | 116.9
N-H: C#CC[N]CC(F)(F)F + [H] (hydrogen atom) | 97.2
C-C: C#CCN[CH2] + F[C](F)F | 93.3
C-H: C#CCN[CH]C(F)(F)F + [H] (hydrogen atom) | 92.8
C-N: C#CC[NH] + [CH2]C(F)(F)F | 85.7
C-H: C#C[CH]NCC(F)(F)F + [H] (hydrogen atom) | 81.9
C-N: C#C[CH2] + [NH]CC(F)(F)F | 72.0